# Calculated bonds broken and formed (isolated molecules, 298.15 K, bond dissociation enthalpies in kJ/mol, machine-learned potential, ±3 kJ/mol)

COC(=O)C(Cc1ccncc1)=NO + chlorine, ClCl → hydrogen chloride, Cl + COC(=O)C(Cc1ccncc1Cl)=NO
Broken: H-C in COC(=O)C(Cc1ccncc1)=NO 475.7, Cl-Cl in chlorine, ClCl 242.0
Formed: H-Cl in hydrogen chloride, Cl 431.1, C-Cl in COC(=O)C(Cc1ccncc1Cl)=NO 404.1
ΔH = 717.7 - 835.2 = -117.5 kJ/mol